Bridge cut from calcium oxide, Ca28O28, heated, 1.5 ps at each temperature, calculated

| temperature (K) | bonds left from before heating | pieces | outcome |
| --- | --- | --- | --- |
| 300 | 100% | 1 | bends but holds |
| 700 | 100% | 1 | bends but holds |
| 1100 | 100% | 1 | bends but holds |
| 1600 | 95% | 1 | holds its shape |
| 2200 | 94% | 1 | bends but holds |

---

Horse cut from copper, Cu66

Root-mean-square spreads of the atoms along three axes (Å): as cut 6.1 × 2.7 × 1.7, relaxed 4.3 × 2.1 × 1.8

Energy released: 17.4 eV, error not measured

---

Six-legged bug cut from diamond, C34H38, heated, 1.5 ps at each temperature

| temperature (K) | bonds left from before heating | pieces | outcome |
| --- | --- | --- | --- |
| 300 | 100% | 1 | holds its shape |
| 700 | 100% | 1 | holds its shape |
| 1100 | 100% | 1 | holds its shape |
| 1600 | 100% | 1 | holds its shape |
| 2200 | 99% | 1 | holds its shape |

---

Starfish cut from germanium, Ge21H26, heated, 1.5 ps at each temperature

temperature (K),bonds left from before heating,pieces,outcome
300,100%,1,holds its shape
700,100%,1,holds its shape
1100,100%,1,holds its shape
1600,100%,1,holds its shape
2200,100%,1,holds its shape

---

Table cut from different solids and heated, 1.5 ps at each temperature

{"cut from": "gold", "atoms": "Au40", "300 K": "loses its shape without heat", "700 K": "loses its shape without heat", "1100 K": "loses its shape without heat", "1600 K": "loses its shape without heat", "2200 K": "loses its shape without heat"}
{"cut from": "potassium bromide", "atoms": "K17Br17", "300 K": "loses its shape without heat", "700 K": "loses its shape without heat", "1100 K": "loses its shape without heat", "1600 K": "loses its shape without heat", "2200 K": "loses its shape without heat"}
{"cut from": "silver chloride", "atoms": "Ag16Cl16", "300 K": "loses its shape without heat", "700 K": "loses its shape without heat", "1100 K": "loses its shape without heat", "1600 K": "loses its shape without heat", "2200 K": "loses its shape without heat"}
{"cut from": "table salt", "atoms": "Na19Cl19", "300 K": "bends but holds", "700 K": "bends but holds", "1100 K": "rearranges", "1600 K": "loses its order", "2200 K": "loses its order and draws into a ball"}
{"cut from": "calcium oxide", "atoms": "Ca17O17", "300 K": "loses its shape without heat", "700 K": "loses its shape without heat", "1100 K": "loses its shape without heat", "1600 K": "loses its shape without heat", "2200 K": "loses its shape without heat"}
{"cut from": "silicon", "atoms": "H28Si20", "300 K": "bends but holds", "700 K": "holds its shape", "1100 K": "holds its shape", "1600 K": "bends but holds", "2200 K": "bends but holds"}
{"cut from": "silver", "atoms": "Ag28", "300 K": "loses its shape without heat", "700 K": "loses its shape without heat", "1100 K": "loses its shape without heat", "1600 K": "loses its shape without heat", "2200 K": "loses its shape without heat"}
{"cut from": "lithium fluoride", "atoms": "Li15F15", "300 K": "loses its shape without heat", "700 K": "loses its shape without heat", "1100 K": "loses its shape without heat", "1600 K": "loses its shape without heat", "2200 K": "loses its shape without heat"}
{"cut from": "magnesium oxide", "atoms": "Mg18O18", "300 K": "loses its shape without heat", "700 K": "loses its shape without heat", "1100 K": "loses its shape without heat", "1600 K": "loses its shape without heat", "2200 K": "loses its shape without heat"}
{"cut from": "copper", "atoms": "Cu46", "300 K": "loses its shape without heat", "700 K": "loses its shape without heat", "1100 K": "loses its shape without heat", "1600 K": "loses its shape without heat", "2200 K": "loses its shape without heat"}

---

Table cut from magnesium oxide, Mg18O18

Root-mean-square spreads of the atoms along three axes (Å): as cut 3.2 × 3.1 × 1.7, relaxed 3.0 × 2.1 × 1.6

Energy released: 31.9 eV, ±2%

As cut (Å):
Mg -4.14 -4.18 -4.18
O -4.10 -4.17 -2.08
O -4.15 -2.09 -4.16
Mg -4.19 -2.08 -2.09
O -4.17 -2.07 -0.05
Mg -4.16 4.14 -4.15
O -4.16 4.14 -2.10
Mg -4.15 4.14 0.03
Mg -2.04 -2.07 -4.15
O -2.04 -2.05 -2.08
Mg -2.09 -2.07 -0.00
O -2.06 -0.03 -0.01
Mg -2.07 2.11 0.01
O -2.11 4.17 -4.16
Mg -2.08 4.15 -2.08
O -2.09 4.14 0.01
O 0.03 -2.07 0.02
Mg 0.01 0.01 -0.01
O -0.02 2.09 -0.02
Mg 0.00 4.14 0.01
Mg 2.10 -2.06 -4.17
O 2.04 -2.05 -2.09
Mg 2.10 -2.04 -0.00
O 2.07 0.01 -0.01
Mg 2.07 2.08 0.02
O 2.05 4.15 -4.15
Mg 2.09 4.18 -2.08
O 2.07 4.18 -0.02
Mg 4.18 -4.18 -4.17
O 4.19 -4.15 -2.11
O 4.18 -2.09 -4.17
Mg 4.15 -2.11 -2.09
O 4.17 -2.08 -0.00
Mg 4.14 4.17 -4.14
O 4.17 4.15 -2.07
Mg 4.14 4.15 0.01

Relaxed (Å):
Mg -1.87 -2.21 -5.44
O -3.42 -2.65 -4.64
O -0.61 -1.00 -4.97
Mg -3.46 -1.92 -2.98
O -3.50 -2.40 -1.07
Mg -2.02 3.92 -1.94
O -2.66 3.03 -0.36
Mg -2.21 4.58 0.70
Mg -1.11 0.35 -3.73
O -2.40 -0.38 -2.40
Mg -1.84 -1.39 -0.66
O -1.84 0.36 0.25
Mg -1.71 1.99 1.25
O -1.59 2.34 -2.92
Mg -2.42 1.28 -1.37
O -1.56 3.73 2.20
O -0.06 -1.79 -0.18
Mg 0.11 -0.06 0.65
O 0.23 1.64 1.60
Mg 0.30 3.44 2.26
Mg 1.32 -0.69 -4.73
O 2.21 -1.16 -2.81
Mg 1.68 -1.66 -0.94
O 1.80 0.33 -0.37
Mg 1.66 2.16 0.26
O 0.77 1.01 -3.75
Mg 1.94 0.68 -2.26
O 1.55 4.03 0.98
Mg 3.96 -2.01 -5.67
O 4.72 -2.81 -4.24
O 2.52 -1.03 -6.10
Mg 3.69 -2.42 -2.79
O 3.34 -2.79 -0.85
Mg 0.29 2.67 -3.12
O 1.42 2.93 -1.63
Mg 0.94 4.54 -0.70